Calculated heats of reaction (gas phase, 298.15 K, from a machine-learned potential, ±0.6 kcal/mol)

reaction,reaction enthalpy (kcal/mol)
CC(=O)C=C(O)CF + hydrogen chloride (Cl) = CC(=O)C(Cl)C(O)CF,1.8
CC(=O)C=C(O)CF + hydrogen bromide (Br) = CC(=O)C(Br)C(O)CF,-0.8
CC(=O)C=C(O)CF + water (O) = CC(=O)CC(O)(O)CF,-5.8
CC(=O)C=C(O)CF + bromine (BrBr) = CC(=O)C(Br)C(O)(Br)CF,-15.8